Computed enthalpies of isomers (isolated molecules, 298.15 K):

C12H20N6O3 (±4 kJ/mol):

{"isomer": "CC(=O)N[C@@H]1[C@@H](C)C[C@@H](O)C[C@H]1NC(=O)n1nnnc1C", "delta_h_relative_to_the_lowest_isomer_listed_kj_per_mol": 0}
{"isomer": "COC(=O)[C@@H]1c2c(nnn2C)C[C@@H](N)[C@@H]1C(=O)[C@@H](C)NN", "delta_h_relative_to_the_lowest_isomer_listed_kj_per_mol": 197}

C12H8N2 (±3 kJ/mol):

{"isomer": "2-(4-cyanophenyl)pyridine, N#Cc1ccc(-c2ccccn2)cc1", "delta_h_relative_to_the_lowest_isomer_listed_kj_per_mol": 54}
{"isomer": "c1cc2cc3ccncc3cc2cn1", "delta_h_relative_to_the_lowest_isomer_listed_kj_per_mol": 35}
{"isomer": "C#Cc1ncc(-c2ccccc2)cn1", "delta_h_relative_to_the_lowest_isomer_listed_kj_per_mol": 224}
{"isomer": "C(#Cc1ccccn1)c1cccnc1", "delta_h_relative_to_the_lowest_isomer_listed_kj_per_mol": 219}
{"isomer": "c1cnc2c(c1)ccc1ccncc12", "delta_h_relative_to_the_lowest_isomer_listed_kj_per_mol": 2}
{"isomer": "c1cnc2c(c1)ccc1cnccc12", "delta_h_relative_to_the_lowest_isomer_listed_kj_per_mol": 0}
{"isomer": "N#Cc1ncccc1-c1ccccc1", "delta_h_relative_to_the_lowest_isomer_listed_kj_per_mol": 73}
{"isomer": "N#C/C=C\\C=C\\c1ccc(C#N)cc1", "delta_h_relative_to_the_lowest_isomer_listed_kj_per_mol": 157}
{"isomer": "c1ccc2c(c1)ccc1cnncc12", "delta_h_relative_to_the_lowest_isomer_listed_kj_per_mol": 87}
{"isomer": "C=Cc1ccc2ccc(C#N)cc2n1", "delta_h_relative_to_the_lowest_isomer_listed_kj_per_mol": 84}
{"isomer": "c1ccc2cc3nnccc3cc2c1", "delta_h_relative_to_the_lowest_isomer_listed_kj_per_mol": 117}
{"isomer": "c1cnc2cc3cnccc3cc2c1", "delta_h_relative_to_the_lowest_isomer_listed_kj_per_mol": 30}

C6H7N (±1.4 kJ/mol):

{"isomer": "C#CN1C=CCC1", "delta_h_relative_to_the_lowest_isomer_listed_kj_per_mol": 209}
{"isomer": "C[C@@H]1C=C(C#N)C1", "delta_h_relative_to_the_lowest_isomer_listed_kj_per_mol": 97}
{"isomer": "C=C=CCCC#N", "delta_h_relative_to_the_lowest_isomer_listed_kj_per_mol": 120}
{"isomer": "C=CC/C=C\\C#N", "delta_h_relative_to_the_lowest_isomer_listed_kj_per_mol": 75}
{"isomer": "C#C[C@@H]1C=C(N)C1", "delta_h_relative_to_the_lowest_isomer_listed_kj_per_mol": 235}
{"isomer": "C=C(C#N)C1CC1", "delta_h_relative_to_the_lowest_isomer_listed_kj_per_mol": 102}
{"isomer": "N#C/C=C/C1CC1", "delta_h_relative_to_the_lowest_isomer_listed_kj_per_mol": 100}
{"isomer": "N#CC1=CCCC1", "delta_h_relative_to_the_lowest_isomer_listed_kj_per_mol": 0}

C11H21NO (±1 kJ/mol):

{"isomer": "C1CC[C@@H]2COCCCN[C@@H]2CC1", "delta_h_relative_to_the_lowest_isomer_listed_kj_per_mol": 0}
{"isomer": "C1CC[C@@H]2COCCCN[C@H]2CC1", "delta_h_relative_to_the_lowest_isomer_listed_kj_per_mol": 6}

C10H11F3O2 (±3 kJ/mol):

{"isomer": "OCC[C@@H](OC(F)(F)F)c1ccccc1", "delta_h_relative_to_the_lowest_isomer_listed_kj_per_mol": 0}
{"isomer": "Cc1ccc(COCOC(F)(F)F)cc1", "delta_h_relative_to_the_lowest_isomer_listed_kj_per_mol": 20}
{"isomer": "C=C/C=C(\\C(=O)OC(F)(F)F)C1CCC1", "delta_h_relative_to_the_lowest_isomer_listed_kj_per_mol": 134}
{"isomer": "OCC(CO)c1ccc(C(F)(F)F)cc1", "delta_h_relative_to_the_lowest_isomer_listed_kj_per_mol": 13}
{"isomer": "COC[C@@H](OC(F)(F)F)c1ccccc1", "delta_h_relative_to_the_lowest_isomer_listed_kj_per_mol": 49}

C10H16O2 (±0.9 kJ/mol):

{"isomer": "C=C[C@@H](CO)O/C=C/C1CCC1", "delta_h_relative_to_the_lowest_isomer_listed_kj_per_mol": 0}
{"isomer": "C=C[C@@H](CO)O/C=C\\C1CCC1", "delta_h_relative_to_the_lowest_isomer_listed_kj_per_mol": 5}

C4H7BrO2S (±1.5 kJ/mol):

{"isomer": "CS(=O)(=O)[C@@H]1C[C@H]1Br", "delta_h_relative_to_the_lowest_isomer_listed_kj_per_mol": 101}
{"isomer": "CSCC(=O)[C@@H](O)Br", "delta_h_relative_to_the_lowest_isomer_listed_kj_per_mol": 0}

C2H6BrOP (±1 kJ/mol):

{"isomer": "OC[P@@H]CBr", "delta_h_relative_to_the_lowest_isomer_listed_kj_per_mol": 26}
{"isomer": "CO[P@@H]CBr", "delta_h_relative_to_the_lowest_isomer_listed_kj_per_mol": 0}
{"isomer": "COC[P@@H]Br", "delta_h_relative_to_the_lowest_isomer_listed_kj_per_mol": 7}